Reaction energies, calculated (isolated molecules, 298.15 K, from a machine-learned potential, ±3 kJ/mol)

reaction: type | reaction enthalpy (kJ/mol) | Gibbs energy of reaction (kJ/mol)
CCC1CCC(C(C)C)C(N)C1 + 2 O (water) → CCC1CCC(C(C)C)C([N+](=O)[O-])C1 + 3 [H][H] (hydrogen): reverse of the reduction of the nitro group with hydrogen | 416.9 | 401.5
COC(Cl)S(=O)(=O)NCC(C)C + Cl (hydrogen chloride) → COCS(=O)(=O)NCC(C)C + ClCl (chlorine): reverse of the chlorination of a saturated carbon | 114.3 | 110.9